Computed geometry and vibrations of C1Cc2[nH]nnc2[C@H](OC[C@]23CCC[C@H]2OCC3)C1, C14H21N3O2 (gas phase, Å, at the energy minimum):

Vibrational wavenumbers, cm⁻¹: 16, 30, 46, 86, 101, 141, 175, 181, 208, 221, 238, 269, 305, 326, 359, 398, 403, 433, 462, 502, 539, 567, 570, 586, 620, 665, 677, 713, 726, 780, 798, 832, 869, 876, 900, 901, 929, 933, 943, 958, 968, 995, 1005, 1022, 1027, 1039, 1052, 1059, 1068, 1085, 1100, 1118, 1126, 1141, 1154, 1173, 1198, 1202, 1211, 1223, 1229, 1246, 1254, 1260, 1275, 1281, 1302, 1304, 1312, 1330, 1333, 1339, 1343, 1350, 1362, 1378, 1380, 1382, 1387, 1396, 1404, 1443, 1479, 1485, 1490, 1495, 1495, 1502, 1507, 1518, 1527, 1528, 1639, 2969, 2978, 2997, 3001, 3030, 3034, 3037, 3043, 3044, 3050, 3054, 3063, 3081, 3098, 3100, 3104, 3106, 3114, 3116, 3121, 3665
Zero-point energy: 9.486 eV
Entropy at 298.15 K (vibrations below 60 cm^-1 counted as 60): 531.6 J/(mol K)
Rotational constants (GHz): 0.816, 0.214, 0.181

40
C1Cc2[nH]nnc2[C@H](OC[C@]23CCC[C@H]2OCC3)C1
C 3.49 -2.43 0.70
C 4.00 -1.43 1.74
C 3.42 -0.10 1.41
N 3.77 1.13 1.84
N 2.99 2.08 1.29
N 2.15 1.49 0.51
C 2.37 0.14 0.56
C 1.62 -0.94 -0.17
O 0.22 -0.79 -0.05
C -0.32 0.15 -0.97
C -1.75 0.45 -0.56
C -2.64 -0.80 -0.52
C -4.01 -0.30 -0.97
C -3.65 0.65 -2.11
C -2.43 1.40 -1.59
O -2.85 2.55 -0.87
C -1.96 2.69 0.23
C -1.78 1.27 0.74
C 1.99 -2.28 0.46
H 3.72 -3.44 1.03
H 4.03 -2.27 -0.24
H 3.68 -1.73 2.74
H 5.09 -1.39 1.75
H 4.50 1.40 2.47
H 1.90 -0.93 -1.23
H -0.30 -0.28 -1.98
H 0.27 1.07 -0.96
H -2.27 -1.54 -1.23
H -2.64 -1.27 0.47
H -4.68 -1.10 -1.27
H -4.50 0.26 -0.17
H -3.38 0.07 -3.00
H -4.45 1.34 -2.39
H -1.74 1.70 -2.39
H -2.41 3.38 0.94
H -1.00 3.10 -0.11
H -2.65 0.99 1.35
H -0.88 1.13 1.33
H 1.46 -2.35 1.41
H 1.62 -3.08 -0.18